Computed deprotonation enthalpy by substituent (gas phase, 298.15 K, machine-learned potential, ±0.019 eV):

substituent      molecule          product               deprotonation enthalpy (eV)
nitro            NCNC[N+](=O)[O-]  NCN[CH-][N+](=O)[O-]  15.251
formyl           NCNCC=O           NCN[CH-]C=O           15.525
acetyl           CC(=O)CNCN        CC(=O)[CH-]NCN        15.568
methylsulfonyl   CS(=O)(=O)CNCN    CS(=O)(=O)[CH-]NCN    15.918
carboxy          NCNCC(=O)O        NCN[CH-]C(=O)O        15.958
methoxycarbonyl  COC(=O)CNCN       COC(=O)[CH-]NCN       15.967
cyano            N#CCNCN           N#C[CH-]NCN           16.030
carbamoyl        NCNCC(N)=O        NCN[CH-]C(N)=O        16.077